# Calculated bonds broken and formed (isolated molecules, 298.15 K, bond dissociation enthalpies in kJ/mol, from a machine-learned potential, ±2 kJ/mol)

NCC(=O)OCS + C -> CS + COC(=O)CN; broken S-C in NCC(=O)OCS 312, C-H in C 438; formed S-C in CS 311, C-H in COC(=O)CN 416; ΔH 750 - 727 = 23 kJ/mol

NCC(=O)OCc1ccccc1 + N -> NN + CC(=O)OCc1ccccc1; broken N-C in NCC(=O)OCc1ccccc1 346, N-H in N 449; formed N-N in NN 274, C-H in CC(=O)OCc1ccccc1 412; ΔH 795 - 686 = 109 kJ/mol

NCCC(=O)OCCO + Br -> O=C(CCBr)OCCO + N; broken C-N in NCCC(=O)OCCO 369, Br-H in Br 365; formed C-Br in O=C(CCBr)OCCO 299, N-H in N 449; ΔH 734 - 748 = -14 kJ/mol

NCCC(=O)OCCc1ccccc1 + CCl -> Cc1ccccc1 + NCCC(=O)OCCCl; broken C-C in NCCC(=O)OCCc1ccccc1 436, C-Cl in CCl 350; formed C-C in Cc1ccccc1 431, C-Cl in NCCC(=O)OCCCl 353; ΔH 786 - 784 = 2 kJ/mol

NCCC(=O)OCO + N -> NCCC(=O)OCN + O; broken C-O in NCCC(=O)OCO 421, N-H in N 449; formed C-N in NCCC(=O)OCN 382, O-H in O 496; ΔH 870 - 878 = -8 kJ/mol